Computed positions (Å) and forces (eV/Å, ±0.009), a distorted molecule. Atoms in the order of the SMILES, hydrogens last

C=C[C@H](CC#N)OC(=O)C[Si](C)(C)C

Energy above the relaxed shape: 4.34 eV

Positions:
C1 -1.37 -2.39 -3.98
C2 -0.45 -2.02 -3.04
C3 -0.53 -0.70 -2.26
C4 0.78 0.21 -2.64
C5 1.96 -0.51 -2.19
N6 2.82 -1.07 -1.76
O7 -0.50 -0.87 -0.96
C8 -1.17 0.25 -0.17
O9 -1.49 1.19 -0.62
C10 -1.20 -0.19 1.29
Si11 0.16 0.74 2.19
C12 -0.25 2.64 2.14
C13 0.01 0.07 4.04
C14 1.74 0.44 1.39
H15 -2.04 -1.76 -4.30
H16 -1.30 -3.34 -4.40
H17 0.41 -2.61 -2.56
H18 -1.27 -0.09 -2.66
H19 0.54 1.12 -2.03
H20 0.91 0.40 -3.68
H21 -1.12 -1.19 1.41
H22 -2.27 0.23 1.51
H23 0.57 3.10 2.64
H24 -1.25 2.84 2.71
H25 -0.54 3.03 1.30
H26 -0.85 0.15 4.41
H27 0.42 -1.14 3.96
H28 0.88 0.56 4.56
H29 1.70 0.93 0.30
H30 2.61 0.94 1.87
H31 1.93 -0.61 1.09

Forces:
C1 5.25 -1.72 3.51
C2 -0.10 -0.02 1.42
C3 3.20 0.20 -5.30
C4 -1.31 -0.61 1.30
C5 -3.81 2.95 -1.29
N6 4.12 -2.75 1.84
O7 -1.62 0.52 4.59
C8 4.46 -11.24 4.51
O9 -3.27 9.23 -4.90
C10 -2.45 4.29 -1.61
Si11 -2.01 0.91 2.08
C12 -0.96 -3.66 5.79
C13 10.08 -2.91 -5.08
C14 1.43 0.63 -3.17
H15 -3.73 3.30 -1.53
H16 0.06 -1.39 -0.84
H17 -1.49 0.11 -1.33
H18 -1.95 0.91 -0.21
H19 0.88 -0.47 -0.73
H20 -0.38 0.43 -0.75
H21 0.06 -2.99 0.22
H22 1.98 -0.94 0.49
H23 0.33 0.84 0.15
H24 1.76 -0.53 -0.07
H25 -0.64 2.21 -5.56
H26 -6.85 0.64 3.34
H27 -1.46 3.28 0.33
H28 -1.20 -0.34 0.09
H29 -0.03 -0.68 2.25
H30 -0.49 -0.61 -0.21
H31 0.14 0.41 0.68